Reaction thermochemistry, computed (isolated molecules, 298.15 K, machine-learned potential, ±3 kJ/mol)

reaction	type	ΔH (kJ/mol)	ΔG (kJ/mol)
COCN(C)N=O + chlorine, ClCl → COCN(CCl)N=O + hydrogen chloride, Cl	chlorination of a saturated carbon	-113	-111
COCN(C)N=O + chlorine, ClCl → COC(Cl)N(C)N=O + hydrogen chloride, Cl	chlorination of a saturated carbon	-128	-126
COC(Cc1ccncc1)OC + methane, C → CCc1ccncc1 + COCOC	exchange of groups with methane	28	19
COC(Cc1ccncc1)OC + nitric acid, O[N+](=O)[O-] → COC(Cc1ccnc([N+](=O)[O-])c1)OC + water, O	nitration of the aromatic ring with nitric acid	-122	-116
COC(Cc1ccncc1)OC + chlorine, ClCl → COC(Cc1ccncc1)OCCl + hydrogen chloride, Cl	chlorination of a saturated carbon	-134	-130
COC(Cc1ccncc1)OC + nitric acid, O[N+](=O)[O-] → COC(Cc1ccncc1[N+](=O)[O-])OC + water, O	nitration of the aromatic ring with nitric acid	-114	-106
CC(=O)OCNS(=O)(=O)CBr + hydrogen chloride, Cl → CC(=O)OCNS(=O)(=O)CCl + hydrogen bromide, Br	exchange of bromine for chlorine	10	9
CC(=O)OCNS(=O)(=O)CBr + methane, C → ethane, CC + O=COCNS(=O)(=O)CBr	exchange of groups with methane	45	45
CC(=O)OCNS(=O)(=O)CBr + ammonia, N → CC(=O)OCNS(=O)(=O)CN + hydrogen bromide, Br	exchange of bromine for amino	-5	-3
CC(=O)OCNS(=O)(=O)CBr + chlorine, ClCl → CC(=O)OC(Cl)NS(=O)(=O)CBr + hydrogen chloride, Cl	chlorination of a saturated carbon	-113	-108
O=[N+]([O-])C=CC1CC1c1ccco1 + hydrogen chloride, Cl → O=[N+]([O-])C(Cl)CC1CC1c1ccco1	addition of hydrogen chloride to the C=C bond	-46	0
O=[N+]([O-])C=CC1CC1c1ccco1 + 1,3-butadiene, C=CC=C → O=[N+]([O-])C1CC=CCC1C1CC1c1ccco1	Diels-Alder reaction with 1,3-butadiene	-177	-115
O=[N+]([O-])C=CC1CC1c1ccco1 + chlorine, ClCl → O=[N+]([O-])C=CC1CC1c1ccc(Cl)o1 + hydrogen chloride, Cl	chlorination of the aromatic ring	-103	-99
O=[N+]([O-])C=CC1CC1c1ccco1 + methane, C → C=C[N+](=O)[O-] + CC1CC1c1ccco1	exchange of groups with methane	31	21
CN(C)CNc1cccc(C(C)(C)C)c1 + chlorine, ClCl → CN(C)CNc1ccc(Cl)c(C(C)(C)C)c1 + hydrogen chloride, Cl	chlorination of the aromatic ring	-110	-107
CN(C)CNc1cccc(C(C)(C)C)c1 + nitric acid, O[N+](=O)[O-] → CN(C)CNc1cc([N+](=O)[O-])cc(C(C)(C)C)c1 + water, O	nitration of the aromatic ring with nitric acid	-136	-130
CN(C)CNc1cccc(C(C)(C)C)c1 + chlorine, ClCl → CN(C)CNc1cccc(C(C)(C)CCl)c1 + hydrogen chloride, Cl	chlorination of a saturated carbon	-119	-116
CN(C)CNc1cccc(C(C)(C)C)c1 + nitric acid, O[N+](=O)[O-] → CN(C)CNc1ccc([N+](=O)[O-])c(C(C)(C)C)c1 + water, O	nitration of the aromatic ring with nitric acid	-105	-98